**Acidities (calculated, gas phase, 298.15 K, machine-learned potential, ±0.5 kcal/mol)**

CCCOC(=O)C=Cc1ccc(N)cc1

ion formed	atom	deprotonation enthalpy (kcal/mol)
CCCOC(=O)C=Cc1ccc([NH-])cc1	N	349.2

CN(C)C=CC(=O)OCC=O

ion formed	atom	deprotonation enthalpy (kcal/mol)
CN(C)C=CC(=O)O[CH-]C=O	C	360.5

CN(C)COC(=O)C=CC(=O)O

ion formed	atom	deprotonation enthalpy (kcal/mol)
CN(C)COC(=O)C=CC(=O)[O-]	O	336.2

COC(=O)C=CB(O)O

ion formed	atom	deprotonation enthalpy (kcal/mol)
COC(=O)C=CB([O-])O	O	353.4